## Calculated enthalpies of homolysis (gas phase, 298.15 K, some bonds left out, from a machine-learned potential, ±2 kJ/mol)

### CC(=O)OCCN(C)C

bond	radicals formed	enthalpy of homolysis (kJ/mol)
C-H	[CH2]C(=O)OCCN(C)C + [H]	417.1
C-H	CC(=O)O[CH]CN(C)C + [H]	412.4
C-O	C[C]=O + CN(C)CC[O]	410.4
C-C	[CH3] + CN(C)CCO[C]=O	393.6
C-H	[CH2]N(C)CCOC(C)=O + [H]	387.6
C-H	CC(=O)OC[CH]N(C)C + [H]	378.9
C-O	CC([O])=O + [CH2]CN(C)C	371.9
C-C	[CH2]OC(C)=O + [CH2]N(C)C	339.6
C-N	[CH2]COC(C)=O + C[N]C	335.9
C-N	C[N]CCOC(C)=O + [CH3]	328.9

### Sc1cccc(Cl)c1

bond	radicals formed	enthalpy of homolysis (kJ/mol)
C-H	Sc1cc[c]c(Cl)c1 + [H]	481.9
C-H	Sc1[c]c(Cl)ccc1 + [H]	479.4
C-H	Sc1[c]ccc(Cl)c1 + [H]	475.3
C-H	Sc1c[c]cc(Cl)c1 + [H]	472.5
C-Cl	Sc1c[c]ccc1 + [Cl]	404.1
C-S	[SH] + Clc1c[c]ccc1	366.3
S-H	[S]c1cccc(Cl)c1 + [H]	339.2

### NC(=O)COC(=O)O

bond	radicals formed	enthalpy of homolysis (kJ/mol)
N-H	[NH]C(=O)COC(=O)O + [H]	476.6
C-O	NC(=O)CO[C]=O + [OH]	470.5
O-H	NC(=O)COC([O])=O + [H]	464.7
C-N	[NH2] + O=[C]COC(=O)O	421.7
C-O	NC(=O)C[O] + O=[C]O	417.5
C-H	NC(=O)[CH]OC(=O)O + [H]	392.2
C-C	N[C]=O + [CH2]OC(=O)O	362.1
C-O	[CH2]C(N)=O + [O]C(=O)O	357.7

### CCC(N=O)c1ccc(C(F)(F)F)cc1

bond	radicals formed	enthalpy of homolysis (kJ/mol)
C-F	CCC(N=O)c1ccc([C](F)F)cc1 + [F]	497.4
C-H	CCC(N=O)c1c[c]c(C(F)(F)F)cc1 + [H]	478.2
C-H	CCC(N=O)c1[c]cc(C(F)(F)F)cc1 + [H]	474.9
C-C	CCC(N=O)c1cc[c]cc1 + F[C](F)F	462.3
C-H	[CH2]CC(N=O)c1ccc(C(F)(F)F)cc1 + [H]	427.1
C-C	CC[CH]N=O + FC(F)(F)c1cc[c]cc1	302.5
C-H	CC[C](N=O)c1ccc(C(F)(F)F)cc1 + [H]	274.2
C-C	[CH2]C + O=N[CH]c1ccc(C(F)(F)F)cc1	232.2
C-N	CC[CH]c1ccc(C(F)(F)F)cc1 + [N]=O	117.0

### CC(C)C(Br)Cc1ccc([N+](=O)[O-])cc1

bond	radicals formed	enthalpy of homolysis (kJ/mol)
C-H	CC(C)C(Br)Cc1c[c]c([N+](=O)[O-])cc1 + [H]	483.3
C-H	CC(C)C(Br)Cc1[c]cc([N+](=O)[O-])cc1 + [H]	473.2
C-H	[CH2]C(C)C(Br)Cc1ccc([N+](=O)[O-])cc1 + [H]	426.7
C-C	[CH2]C(Br)C(C)C + O=[N+]([O-])c1cc[c]cc1	426.4
C-H	CC(C)[C](Br)Cc1ccc([N+](=O)[O-])cc1 + [H]	405.4
C-H	C[C](C)C(Br)Cc1ccc([N+](=O)[O-])cc1 + [H]	388.3
C-C	C[CH]C + O=[N+]([O-])c1ccc(C[CH]Br)cc1	368.4
C-H	CC(C)C(Br)[CH]c1ccc([N+](=O)[O-])cc1 + [H]	361.3
C-C	[CH3] + C[CH]C(Br)Cc1ccc([N+](=O)[O-])cc1	356.0
C-C	CC(C)[CH]Br + [CH2]c1ccc([N+](=O)[O-])cc1	319.2
C-Br	CC(C)[CH]Cc1ccc([N+](=O)[O-])cc1 + [Br]	299.6

### CC(=O)OC1C(=O)NC(=O)C1CO

bond	radicals formed	enthalpy of homolysis (kJ/mol)
N-H	CC(=O)OC1C(=O)[N]C(=O)C1CO + [H]	512.7
O-H	CC(=O)OC1C(=O)NC(=O)C1C[O] + [H]	445.5
C-O	C[C]=O + [O]C1C(=O)NC(=O)C1CO	423.1
C-H	[CH2]C(=O)OC1C(=O)NC(=O)C1CO + [H]	413.3
C-C	[CH3] + O=[C]OC1C(=O)NC(=O)C1CO	407.6
C-O	[CH2]C1C(=O)NC(=O)C1OC(C)=O + [OH]	402.0
C-H	CC(=O)OC1C(=O)NC(=O)C1[CH]O + [H]	393.6
C-H	CC(=O)OC1[C](CO)C(=O)NC1=O + [H]	392.3
C-H	CC(=O)O[C]1C(=O)NC(=O)C1CO + [H]	387.6
C-C	CC(=O)OC1[CH]C(=O)NC1=O + [CH2]O	354.9
C-O	CC([O])=O + O=C1[CH]C(CO)C(=O)N1	339.2

### O=[N+]([O-])C=CBr

bond	radicals formed	enthalpy of homolysis (kJ/mol)
C-H	O=[N+]([O-])[C]=CBr + [H]	494.7
C-H	O=[N+]([O-])C=[C]Br + [H]	461.0
C-Br	[CH]=C[N+](=O)[O-] + [Br]	335.2
C-N	O=[N+][O-] + [CH]=CBr	281.5

### C=CCC(C)CS(C)(=O)=O

bond	radicals formed	enthalpy of homolysis (kJ/mol)
C-H	[CH]=CCC(C)CS(C)(=O)=O + [H]	466.6
C-H	C=[C]CC(C)CS(C)(=O)=O + [H]	448.8
C-H	[CH2]S(=O)(=O)CC(C)CC=C + [H]	438.1
C-H	[CH2]C(CC=C)CS(C)(=O)=O + [H]	428.4
C-C	[CH]=C + [CH2]C(C)CS(C)(=O)=O	424.7
C-H	C=CCC(C)[CH]S(C)(=O)=O + [H]	418.6
C-H	C=CC[C](C)CS(C)(=O)=O + [H]	396.5
C-C	C=CC[CH]C + [CH2]S(C)(=O)=O	384.5
C-C	C=CC[CH]CS(C)(=O)=O + [CH3]	365.3
C-H	C=C[CH]C(C)CS(C)(=O)=O + [H]	362.1
C-S	[CH2]C(C)CC=C + C[S](=O)=O	303.3
C-C	[CH2]C=C + C[CH]CS(C)(=O)=O	300.6
C-S	C=CCC(C)C[S](=O)=O + [CH3]	298.5